**Computed bonds broken and formed (isolated molecules, 298.15 K, bond dissociation enthalpies in kJ/mol, ±2 kJ/mol)**

FCCCCCC1CC1 + S (hydrogen sulfide) -> SCCCC1CC1 + CCF; broken C-C in FCCCCCC1CC1 376.9, S-H in S (hydrogen sulfide) 380.5; formed C-S in SCCCC1CC1 313.1, C-H in CCF 430.6; ΔH 757.4 - 743.7 = 13.7 kJ/mol

N#CCC=CC1CC1O + OO (hydrogen peroxide) -> OC1CC1O + N#CCC=CO; broken C-C in N#CCC=CC1CC1O 473.0, O-O in OO (hydrogen peroxide) 209.5; formed C-O in OC1CC1O 428.7, C-O in N#CCC=CO 460.5; ΔH 682.5 - 889.2 = -206.7 kJ/mol

CS(=O)(=O)C=NO + ClCl (chlorine) -> Cl (hydrogen chloride) + O=S(=O)(C=NO)CCl; broken H-C in CS(=O)(=O)C=NO 440.3, Cl-Cl in ClCl (chlorine) 242.0; formed H-Cl in Cl (hydrogen chloride) 431.1, C-Cl in O=S(=O)(C=NO)CCl 340.9; ΔH 682.3 - 772.0 = -89.7 kJ/mol